# Reaction energies, calculated (gas phase, 298.15 K, machine-learned potential, ±0.9 kcal/mol)

reaction: type | heat of reaction (kcal/mol) | Gibbs energy of reaction (kcal/mol) | log10 K
CCc1cccc2ccc(C)cc12 + methyl formate, COC=O = CCc1cccc2ccc(C(=O)OC)cc12 + methane, C: reverse of the exchange of groups with methane | -10.1 | -7.5 | 5.5
COC(=O)c1ccc2cccc(CCCl)c2c1 + hydrogen chloride, Cl = CCc1cccc2ccc(C(=O)OC)cc12 + chlorine, ClCl: reverse of the chlorination of a saturated carbon | 28.8 | 28.1 | -20.6
CCc1cccc2ccc(C(=O)CCl)cc12 + hydrogen chloride, Cl = CCc1cccc2ccc(C(C)=O)cc12 + chlorine, ClCl: reverse of the chlorination of a saturated carbon | 24.5 | 23.6 | -17.3
CCc1c([N+](=O)[O-])ccc2ccc(C(C)=O)cc12 + water, O = CCc1cccc2ccc(C(C)=O)cc12 + nitric acid, O[N+](=O)[O-]: reverse of the nitration of the aromatic ring with nitric acid | 27.6 | 25.8 | -18.9
ethane, CC + Cc1cccc2ccc(C(F)(F)F)cc12 = CCc1cccc2ccc(C(F)(F)F)cc12 + methane, C: reverse of the exchange of groups with methane | -2.1 | -1.1 | 0.8
CC(Cl)c1cccc2ccc(C(F)(F)F)cc12 + hydrogen chloride, Cl = CCc1cccc2ccc(C(F)(F)F)cc12 + chlorine, ClCl: reverse of the chlorination of a saturated carbon | 28.8 | 27.9 | -20.5
ethane, CC + Cc1cccc2ccc(F)cc12 = CCc1cccc2ccc(F)cc12 + methane, C: reverse of the exchange of groups with methane | -2.1 | -1.1 | 0.8
CCc1cccc2cc([N+](=O)[O-])c(F)cc12 + water, O = CCc1cccc2ccc(F)cc12 + nitric acid, O[N+](=O)[O-]: reverse of the nitration of the aromatic ring with nitric acid | 23.4 | 22.0 | -16.2
CCc1cccc2c([N+](=O)[O-])cc(N(C)C)cc12 + water, O = CCc1cccc2ccc(N(C)C)cc12 + nitric acid, O[N+](=O)[O-]: reverse of the nitration of the aromatic ring with nitric acid | 27.3 | 26.1 | -19.2
CCc1cccc2ccc(N(C)CCl)cc12 + hydrogen chloride, Cl = CCc1cccc2ccc(N(C)C)cc12 + chlorine, ClCl: reverse of the chlorination of a saturated carbon | 32.9 | 32.3 | -23.7
CCc1c(Cl)ccc2ccc(NC(C)=O)cc12 + hydrogen chloride, Cl = CCc1cccc2ccc(NC(C)=O)cc12 + chlorine, ClCl: reverse of the chlorination of the aromatic ring | 29.6 | 29.1 | -21.3
CCc1cccc2ccc(NC(C)=O)c([N+](=O)[O-])c12 + water, O = CCc1cccc2ccc(NC(C)=O)cc12 + nitric acid, O[N+](=O)[O-]: reverse of the nitration of the aromatic ring with nitric acid | 21.7 | 19.7 | -14.5
COc1ccc2cccc(C(C)Cl)c2c1 + hydrogen chloride, Cl = CCc1cccc2ccc(OC)cc12 + chlorine, ClCl: reverse of the chlorination of a saturated carbon | 29.8 | 28.9 | -21.2
COc1ccc2cccc(CCCl)c2c1 + hydrogen chloride, Cl = CCc1cccc2ccc(OC)cc12 + chlorine, ClCl: reverse of the chlorination of a saturated carbon | 29.3 | 28.7 | -21.0
CN(CCl)c1ccc2cccc(Br)c2c1 + hydrogen chloride, Cl = CN(C)c1ccc2cccc(Br)c2c1 + chlorine, ClCl: reverse of the chlorination of a saturated carbon | 32.9 | 31.9 | -23.4
CN(C)c1ccc2c([N+](=O)[O-])ccc(Br)c2c1 + water, O = CN(C)c1ccc2cccc(Br)c2c1 + nitric acid, O[N+](=O)[O-]: reverse of the nitration of the aromatic ring with nitric acid | 26.9 | 25.6 | -18.8